## Calculated bond dissociation enthalpies of CC(C)C[SiH2]F (isolated molecules, 298.15 K, from a machine-learned potential, ±1.8 kJ/mol)

{"bond": "C-C", "radicals_formed": "[CH3] + C[CH]C[SiH2]F", "bond_dissociation_enthalpy_kj_per_mol": 358}
{"bond": "C-C", "radicals_formed": "C[CH]C + [CH2][SiH2]F", "bond_dissociation_enthalpy_kj_per_mol": 354}
{"bond": "C-Si", "radicals_formed": "[CH2]C(C)C + F[SiH2]", "bond_dissociation_enthalpy_kj_per_mol": 380}
{"bond": "F-Si", "radicals_formed": "CC(C)C[SiH2] + [F]", "bond_dissociation_enthalpy_kj_per_mol": 649}
{"bond": "C-H", "radicals_formed": "[CH2]C(C)C[SiH2]F + [H]", "bond_dissociation_enthalpy_kj_per_mol": 426}
{"bond": "C-H", "radicals_formed": "C[C](C)C[SiH2]F + [H]", "bond_dissociation_enthalpy_kj_per_mol": 396}
{"bond": "C-H", "radicals_formed": "CC(C)[CH][SiH2]F + [H]", "bond_dissociation_enthalpy_kj_per_mol": 407}
{"bond": "Si-H", "radicals_formed": "CC(C)C[SiH]F + [H]", "bond_dissociation_enthalpy_kj_per_mol": 396}